Conformers (calculated, gas phase, atoms numbered as in the SMILES, hydrogens last, ±0.004 eV)

C[C@@H](CCl)OS(C)(=O)=O:

| conformer | shape | energy above the lowest (eV) |
| --- | --- | --- |
| 1 | C1-C2-C3-Cl4 -174°; C1-C2-O5-S6 96°; C2-O5-S6-C7 89° | 0.000 |
| 2 | C1-C2-C3-Cl4 -67°; C1-C2-O5-S6 141°; C2-O5-S6-C7 -178° | 0.036 |
| 3 | C1-C2-C3-Cl4 57°; C1-C2-O5-S6 141°; C2-O5-S6-C7 172° | 0.038 |
| 4 | C1-C2-C3-Cl4 -177°; C1-C2-O5-S6 -48°; C2-O5-S6-C7 -154° | 0.105 |
| 5 | C1-C2-C3-Cl4 -69°; C1-C2-O5-S6 -81°; C2-O5-S6-C7 166° | 0.137 |

C[C@@H](CO)OS(C)(=O)=O:

| conformer | shape | energy above the lowest (eV) |
| --- | --- | --- |
| 1 | C1-C2-C3-O4 62°; C2-C3-O4-H16 80°; C1-C2-O5-S6 -177°; C2-O5-S6-C7 -162°; hydrogen bond O4-H···O8 2.15 Å | 0.000 |
| 2 | C1-C2-C3-O4 176°; C2-C3-O4-H16 39°; C1-C2-O5-S6 149°; C2-O5-S6-C7 116°; hydrogen bond O4-H···O8 2.20 Å | 0.027 |
| 3 | C1-C2-C3-O4 -176°; C2-C3-O4-H16 -79°; C1-C2-O5-S6 -84°; C2-O5-S6-C7 168°; hydrogen bond O4-H···O9 2.02 Å | 0.047 |
| 4 | C1-C2-C3-O4 -160°; C2-C3-O4-H16 -44°; C1-C2-O5-S6 142°; C2-O5-S6-C7 -77°; hydrogen bond O4-H···O9 1.95 Å | 0.068 |
| 5 | C1-C2-C3-O4 57°; C2-C3-O4-H16 67°; C1-C2-O5-S6 138°; C2-O5-S6-C7 -178° | 0.083 |

C[C@@H](N)OS(C)(=O)=O:

| conformer | shape | energy above the lowest (eV) |
| --- | --- | --- |
| 1 | C1-C2-N3-H13 54°; C1-C2-O4-S5 151°; C2-O4-S5-C6 167° | 0.000 |
| 2 | C1-C2-N3-H13 61°; C1-C2-O4-S5 -52°; C2-O4-S5-C6 -158° | 0.072 |
| 3 | C1-C2-N3-H13 -176°; C1-C2-O4-S5 -63°; C2-O4-S5-C6 102°; hydrogen bond N3-H···O7 2.27 Å | 0.076 |
| 4 | C1-C2-N3-H13 57°; C1-C2-O4-S5 85°; C2-O4-S5-C6 -107° | 0.077 |
| 5 | C1-C2-N3-H13 -157°; C1-C2-O4-S5 104°; C2-O4-S5-C6 177° | 0.202 |